Bonds broken and formed (computed, gas phase, 298.15 K, bond dissociation enthalpies in kJ/mol, from a machine-learned potential, ±2 kJ/mol)

COC1CCC(C#N)CC1C + hydrogen, [H][H] → hydrogen cyanide, C#N + COC1CCCCC1C: ΔH -1.7 kJ/mol
  broken: C-C in COC1CCC(C#N)CC1C 506.5, H-H in hydrogen, [H][H] 435.4
  formed: C-H in hydrogen cyanide, C#N 528.3, C-H in COC1CCCCC1C 415.3